# Tautomers (calculated, isolated molecules, 298.15 K, machine-learned potential, ±1.5 kJ/mol)

tautomer A: tautomer B, ΔH (A to B) (kJ/mol), ΔG (A to B) (kJ/mol)
CS(=O)c1ccn[nH]1: CS(=O)c1cc[nH]n1, 0, 0
CS(=O)c1cc[nH]n1: CS(=O)c1ccn[nH]1, 0, 0
CSc1cc(C)[nH]n1: CSc1cc(C)n[nH]1, 5, 7
CSc1cc(F)n[nH]1: CSc1cc(F)[nH]n1, 8, 8
CSc1cc(=O)[nH][nH]1: CSc1cc(O)[nH]n1, -15, -16
CSC1=NNC(=O)C1: CSc1cc(O)[nH]n1, 21, 22
CSC1=NN=C(O)C1: CSc1cc(O)[nH]n1, -33, -35
CSc1cc(O)n[nH]1: CSc1cc(O)[nH]n1, 9, 8
CSc1ccn[nH]1: CSc1cc[nH]n1, -7, -7
CSc1cc[nH]n1: CSc1ccn[nH]1, 7, 7
CC1=NNC(=O)C1: Cc1cc(O)[nH]n1, 16, 16
CC1=NN=C(O)C1: Cc1cc(O)[nH]n1, -43, -45
Cc1cc(O)n[nH]1: Cc1cc(O)[nH]n1, 15, 15
Cc1cc(=O)[nH][nH]1: Cc1cc(O)[nH]n1, -9, -11